Computed enthalpies of homolysis (isolated molecules, 298.15 K, from a machine-learned potential, ±0.4 kcal/mol)

**NC(=O)CC(=S)Cl**

bond: radicals formed; enthalpy of homolysis (kcal/mol)
- N-H: [NH]C(=O)CC(=S)Cl + [H] (hydrogen atom); 112.4
- C-N: [NH2] (amino radical) + O=[C]CC(=S)Cl; 97.8
- C-H: NC(=O)[CH]C(=S)Cl + [H] (hydrogen atom); 82.5
- C-C: [CH2]C(N)=O + S=[C]Cl; 79.9
- C-Cl: NC(=O)C[C]=S + [Cl] (chlorine atom); 76.8
- C-C: N[C]=O + [CH2]C(=S)Cl; 68.5

**O=CCCCC(F)(F)F**

- C-F: O=CCCC[C](F)F + [F] (fluorine atom); 127.7
- C-H: O=CCC[CH]C(F)(F)F + [H] (hydrogen atom); 101.7
- C-C: [CH2]CCC=O + F[C](F)F; 101.5
- C-H: O=CC[CH]CC(F)(F)F + [H] (hydrogen atom); 100.0
- C-C: [CH2]CC=O + [CH2]C(F)(F)F; 92.7
- C-H: O=C[CH]CCC(F)(F)F + [H] (hydrogen atom); 91.5
- C-H: O=[C]CCCC(F)(F)F + [H] (hydrogen atom); 89.7
- C-C: [CH]=O (formyl radical) + [CH2]CCC(F)(F)F; 83.7
- C-C: [CH2]C=O + [CH2]CC(F)(F)F; 83.4

**CC(C)C=NO**

- C-H: CC(C)[C]=NO + [H] (hydrogen atom); 104.2
- C-H: [CH2]C(C)C=NO + [H] (hydrogen atom); 102.1
- C-C: C[CH]C (isopropyl radical) + [CH]=NO; 95.4
- O-H: CC(C)C=N[O] + [H] (hydrogen atom); 84.2
- C-H: C[C](C)C=NO + [H] (hydrogen atom); 82.1
- C-C: [CH3] (methyl radical) + C[CH]C=NO; 74.0
- N-O: CC(C)C=[N] + [OH] (hydroxyl radical); 61.3

**C#CCC(N)CN(C)C**

- C-H: [C]#CCC(N)CN(C)C + [H] (hydrogen atom); 133.5
- C-C: [C]#C + [CH2]C(N)CN(C)C; 126.3
- N-H: C#CCC([NH])CN(C)C + [H] (hydrogen atom); 101.5
- C-H: C#CCC(N)[CH]N(C)C + [H] (hydrogen atom); 93.6
- C-H: C#CCC(N)CN([CH2])C + [H] (hydrogen atom); 93.3
- C-H: C#CC[C](N)CN(C)C + [H] (hydrogen atom); 90.2
- C-H: C#C[CH]C(N)CN(C)C + [H] (hydrogen atom); 89.8
- C-N: C#CC[CH]CN(C)C + [NH2] (amino radical); 88.1
- C-N: C#CCC([CH2])N + C[N]C; 80.8
- C-N: C#CCC(N)C[N]C + [CH3] (methyl radical); 77.8
- C-C: C#CC[CH]N + [CH2]N(C)C; 76.2
- C-C: C#C[CH2] + CN(C)C[CH]N; 71.5

**NCCC(=O)OCBr**

- N-H: [NH]CCC(=O)OCBr + [H] (hydrogen atom); 101.0
- C-H: NCCC(=O)O[CH]Br + [H] (hydrogen atom); 99.6
- C-O: NCC[C]=O + [O]CBr; 97.2
- C-C: [CH2]CN + O=[C]OCBr; 96.7
- C-H: NC[CH]C(=O)OCBr + [H] (hydrogen atom); 95.8
- C-H: N[CH]CC(=O)OCBr + [H] (hydrogen atom); 92.5
- C-O: NCCC([O])=O + [CH2]Br; 87.5
- C-N: [NH2] (amino radical) + [CH2]CC(=O)OCBr; 87.1
- C-C: [CH2]N + [CH2]C(=O)OCBr; 80.3
- C-Br: [CH2]OC(=O)CCN + [Br] (bromine atom); 68.2

**CC(C)(CN)CF**

- C-F: [CH2]C(C)(C)CN + [F] (fluorine atom); 114.1
- C-H: [CH2]C(C)(CN)CF + [H] (hydrogen atom); 102.1
- C-H: CC(C)([CH]F)CN + [H] (hydrogen atom); 100.7
- N-H: CC(C)(C[NH])CF + [H] (hydrogen atom); 98.9
- C-H: CC(C)([CH]N)CF + [H] (hydrogen atom); 93.5
- C-C: C[C](C)CN + [CH2]F; 90.5
- C-C: [CH3] (methyl radical) + C[C](CN)CF; 88.5
- C-N: [CH2]C(C)(C)CF + [NH2] (amino radical); 86.7
- C-C: C[C](C)CF + [CH2]N; 80.6